Bonds broken and formed (calculated, gas phase, 298.15 K, bond dissociation enthalpies in kcal/mol, from a machine-learned potential, ±0.5 kcal/mol)

NC(=O)c1ccnc(F)n1 + Cl (hydrogen chloride) → NCl + O=Cc1ccnc(F)n1
Broken: N-C in NC(=O)c1ccnc(F)n1 106.7, Cl-H in Cl (hydrogen chloride) 103.0
Formed: N-Cl in NCl 61.3, C-H in O=Cc1ccnc(F)n1 94.2
ΔH = 209.7 - 155.5 = 54.2 kcal/mol

NC(=O)c1ccnc(N)n1 + N (ammonia) → NN (hydrazine) + NC(=O)c1ccncn1
Broken: N-C in NC(=O)c1ccnc(N)n1 111.5, N-H in N (ammonia) 107.2
Formed: N-N in NN (hydrazine) 65.4, C-H in NC(=O)c1ccncn1 109.3
ΔH = 218.7 - 174.7 = 44.0 kcal/mol